Computed conformers (isolated molecules, atoms numbered as in the SMILES, hydrogens last, from a machine-learned potential, ±0.1 kcal/mol):

CS[C@]12CC[C@@H]1C[C@@](C)(C#N)OC2:

conformer: shape | energy above the lowest (kcal/mol)
- 1: C1-S2-C3-C4 -74°; S2 on C3 axial; C4 on C3 equatorial; C5 on C6 equatorial; C9 on C8 equatorial; C10 on C8 axial | 0.00
- 2: C1-S2-C3-C4 -178°; S2 on C3 axial; C4 on C3 equatorial; C5 on C6 equatorial; C9 on C8 equatorial; C10 on C8 axial | 1.57
- 3: C1-S2-C3-C4 33°; S2 on C3 axial; C4 on C3 equatorial; C5 on C6 equatorial; C9 on C8 equatorial; C10 on C8 axial | 3.21

CS[C@]12CC[C@H]1CC[C@@H](C(N)=O)C2:

- 1: C1-S2-C3-C4 61°; C8-C9-C10-N11 -124°; C9-C10-N11-H27 -8°; S2 on C3 axial; C4 on C3 axial; C5 on C6 axial; C10 on C9 equatorial | 0.00
- 2: C1-S2-C3-C4 62°; C8-C9-C10-N11 -140°; C9-C10-N11-H27 -6°; S2 on C3 axial; C4 on C3 axial; C5 on C6 axial; C10 on C9 equatorial | 0.03
- 3: C1-S2-C3-C4 -62°; C8-C9-C10-N11 -117°; C9-C10-N11-H27 -4° | 0.04
- 4: C1-S2-C3-C4 -63°; C8-C9-C10-N11 -130°; C9-C10-N11-H27 0°; S2 on C3 axial; C4 on C3 axial; C5 on C6 axial; C10 on C9 equatorial | 0.04
- 5: C1-S2-C3-C4 -78°; C8-C9-C10-N11 3°; C9-C10-N11-H27 -178°; S2 on C3 axial; C4 on C3 axial; C5 on C6 axial; C10 on C9 equatorial | 1.23